Bonds broken and formed, computed (gas phase, 298.15 K, bond dissociation enthalpies in kJ/mol, from a machine-learned potential, ±2 kJ/mol)

CN(O)c1ncccn1 + hydrogen fluoride (F) -> Fc1ncccn1 + CNO
Broken: C-N in CN(O)c1ncccn1 359.3, F-H in hydrogen fluoride (F) 570.3
Formed: C-F in Fc1ncccn1 541.6, N-H in CNO 335.6
ΔH = 929.6 - 877.2 = 52.4 kJ/mol